Conformers, computed (gas phase, atoms numbered as in the SMILES, hydrogens last, ±0.4 kJ/mol):

CN[C@@H]1C[C@@]2(C#CN3CCCC3)C[C@@H](S)CC[C@]12B(O)O

| conformer | shape | energy above the lowest (kJ/mol) |
| --- | --- | --- |
| 1 | C1-N2-C3-C4 175°; C13-C14-S15-H40 62°; C17-C18-B19-O20 141°; C18-B19-O20-H45 174°; C18-B19-O21-H46 5°; C4 on C5 equatorial; C6 on C5 axial; S15 on C14 equatorial; B19 on C18 axial; C3 on C18 equatorial | 0.00 |
| 2 | C1-N2-C3-C4 176°; C13-C14-S15-H40 -176°; C17-C18-B19-O20 146°; C18-B19-O20-H45 175°; C18-B19-O21-H46 -175°; C4 on C5 equatorial; C6 on C5 axial; S15 on C14 equatorial; B19 on C18 axial; C3 on C18 equatorial | 13.87 |
| 3 | C1-N2-C3-C4 -71°; C13-C14-S15-H40 -175°; C17-C18-B19-O20 147°; C18-B19-O20-H45 175°; C18-B19-O21-H46 -175°; C4 on C5 equatorial; C6 on C5 axial; S15 on C14 equatorial; B19 on C18 axial; C3 on C18 equatorial | 15.67 |
| 4 | C1-N2-C3-C4 -81°; C13-C14-S15-H40 -58°; C17-C18-B19-O20 147°; C18-B19-O20-H45 175°; C18-B19-O21-H46 6°; C4 on C5 equatorial; C6 on C5 axial; S15 on C14 equatorial; B19 on C18 axial; C3 on C18 equatorial | 16.46 |
| 5 | C1-N2-C3-C4 -71°; C13-C14-S15-H40 -175°; C17-C18-B19-O20 -39°; C18-B19-O20-H45 -175°; C18-B19-O21-H46 175°; C4 on C5 equatorial; C6 on C5 axial; S15 on C14 equatorial; B19 on C18 axial; C3 on C18 equatorial | 18.17 |

CN[C@@H]1C[C@@]2(C#CN3CCCC3)C[C@H](S)CC[C@@]12B(O)O

| conformer | shape | energy above the lowest (kJ/mol) |
| --- | --- | --- |
| 1 | C1-N2-C3-C4 -77°; C13-C14-S15-H40 -63°; C17-C18-B19-O20 108°; C18-B19-O20-H45 12°; C18-B19-O21-H46 -12°; hydrogen bond O20-H···N2 1.92 Å | 0.00 |
| 2 | C1-N2-C3-C4 -71°; C13-C14-S15-H40 164°; C17-C18-B19-O20 -155°; C18-B19-O20-H45 20°; C18-B19-O21-H46 177° | 0.96 |
| 3 | C1-N2-C3-C4 -173°; C13-C14-S15-H40 -42°; C17-C18-B19-O20 -153°; C18-B19-O20-H45 -175°; C18-B19-O21-H46 177°; C4 on C5 axial; C6 on C5 axial; S15 on C14 axial; B19 on C18 equatorial; C3 on C18 axial | 13.08 |
| 4 | C1-N2-C3-C4 -71°; C13-C14-S15-H40 -63°; C17-C18-B19-O20 -16°; C18-B19-O20-H45 -178°; C18-B19-O21-H46 174°; hydrogen bond N2-H···O21 2.14 Å | 18.26 |
| 5 | C1-N2-C3-C4 -172°; C13-C14-S15-H40 163°; C17-C18-B19-O20 26°; C18-B19-O20-H45 176°; C18-B19-O21-H46 -174° | 21.83 |

CN[C@@H]1C[C@@]2(C#CN3CCCC3)C[C@H](S)CC[C@]12B(O)O

| conformer | shape | energy above the lowest (kJ/mol) |
| --- | --- | --- |
| 1 | C1-N2-C3-C4 177°; C13-C14-S15-H40 -64°; C17-C18-B19-O20 150°; C18-B19-O20-H45 175°; C18-B19-O21-H46 5° | 0.00 |
| 2 | C1-N2-C3-C4 178°; C13-C14-S15-H40 49°; C17-C18-B19-O20 -33°; C18-B19-O20-H45 -175°; C18-B19-O21-H46 175° | 12.71 |
| 3 | C1-N2-C3-C4 -72°; C13-C14-S15-H40 -63°; C17-C18-B19-O20 156°; C18-B19-O20-H45 176°; C18-B19-O21-H46 -175° | 14.10 |